## Isomers (computed, gas phase, 298.15 K, machine-learned potential, ±0.9 kJ/mol)

### C8H11FO2

| isomer | relative enthalpy (kJ/mol) |
| --- | --- |
| C=C[C@@H](O/C=C/CF)C(C)=O | 0 |
| C=C[C@@H](O/C=C\CF)C(C)=O | 1 |

### C12H11F

| isomer | relative enthalpy (kJ/mol) |
| --- | --- |
| C=CC(=C)/C=C\c1ccc(F)cc1 | 10 |
| C=CC(=C)/C=C/c1ccc(F)cc1 | 0 |